Proton affinities of CC(=O)OCC(=O)Nc1cccc(CO)c1 (calculated, gas phase, 298.15 K, from a machine-learned potential, ±3 kJ/mol)

ion formed	atom	proton affinity (kJ/mol)
CC(=O)OCC(=[OH+])Nc1cccc(CO)c1	O	910.8
CC(=O)OCC(=O)Nc1cccc(C[OH2+])c1	O	855.9